**Conformers (computed, isolated molecules, atoms numbered as in the SMILES, hydrogens last, machine-learned potential, ±0.1 kcal/mol)**

C[Si](C)(C)[C@@H]1OC[C@@](N)(F)[C@H](CCO)[C@H]1Cl

conformer	shape	energy above the lowest (kcal/mol)
1	C1-Si2-C5-O6 -39°; C7-C8-N9-H29 47°; C8-C11-C12-C13 60°; C11-C12-C13-O14 -76°; C12-C13-O14-H36 83°; Si2 on C5 equatorial; N9 on C8 axial; F10 on C8 equatorial; C12 on C11 equatorial; Cl16 on C15 equatorial	0.00
2	C1-Si2-C5-O6 -40°; C7-C8-N9-H29 52°; C8-C11-C12-C13 61°; C11-C12-C13-O14 175°; C12-C13-O14-H36 -62°; Si2 on C5 equatorial; N9 on C8 axial; F10 on C8 equatorial; C12 on C11 equatorial; Cl16 on C15 equatorial	3.15
3	C1-Si2-C5-O6 -151°; C7-C8-N9-H29 52°; C8-C11-C12-C13 165°; C11-C12-C13-O14 -47°; C12-C13-O14-H36 83°; Si2 on C5 equatorial; N9 on C8 axial; F10 on C8 equatorial; C12 on C11 equatorial; Cl16 on C15 equatorial	3.74
4	C1-Si2-C5-O6 -36°; C7-C8-N9-H29 54°; C8-C11-C12-C13 132°; C11-C12-C13-O14 -179°; C12-C13-O14-H36 -70°; Si2 on C5 equatorial; N9 on C8 axial; F10 on C8 equatorial; C12 on C11 equatorial; Cl16 on C15 equatorial	3.79
5	C1-Si2-C5-O6 -158°; C7-C8-N9-H29 -136°; C8-C11-C12-C13 -100°; C11-C12-C13-O14 65°; C12-C13-O14-H36 179°; Si2 on C5 equatorial; N9 on C8 axial; F10 on C8 equatorial; C12 on C11 equatorial; Cl16 on C15 equatorial; hydrogen bond N9-H···O14 1.92 Å	4.74

CO/C(CN)=N/CC(=O)O

conformer	shape	energy above the lowest (kcal/mol)
1	C1-O2-C3-C4 -176°; O2-C3-C4-N5 66°; C3-C4-N5-H16 59°; C3-N6-C7-C8 75°; N6-C7-C8-O9 -21°	0.00
2	C1-O2-C3-C4 180°; O2-C3-C4-N5 3°; C3-C4-N5-H16 -58°; C3-N6-C7-C8 -179°; N6-C7-C8-O9 179°; hydrogen bond O10-H···N6 1.89 Å	0.29
3	C1-O2-C3-C4 -178°; O2-C3-C4-N5 104°; C3-C4-N5-H16 171°; C3-N6-C7-C8 105°; N6-C7-C8-O9 114°; hydrogen bond O10-H···N5 1.82 Å	0.62
4	C1-O2-C3-C4 -178°; O2-C3-C4-N5 108°; C3-C4-N5-H16 172°; C3-N6-C7-C8 -178°; N6-C7-C8-O9 178°; hydrogen bond O10-H···N6 1.90 Å	0.70
5	C1-O2-C3-C4 -178°; O2-C3-C4-N5 -47°; C3-C4-N5-H16 -61°; C3-N6-C7-C8 73°; N6-C7-C8-O9 -21°	1.47

CO/C(CN)=N\CC(=O)O

conformer	shape	energy above the lowest (kcal/mol)
1	C1-O2-C3-C4 7°; O2-C3-C4-N5 70°; C3-C4-N5-H16 -177°; C3-N6-C7-C8 178°; N6-C7-C8-O9 -179°; hydrogen bond O10-H···N6 1.90 Å	0.00
2	C1-O2-C3-C4 -1°; O2-C3-C4-N5 179°; C3-C4-N5-H16 58°; C3-N6-C7-C8 178°; N6-C7-C8-O9 -179°; hydrogen bond O10-H···N6 1.90 Å	0.00
3	C1-O2-C3-C4 8°; O2-C3-C4-N5 -172°; C3-C4-N5-H16 -45°; C3-N6-C7-C8 171°; N6-C7-C8-O9 177°; hydrogen bond O10-H···N6 1.91 Å	1.36

CCOc1cncc(Oc2ccc3nc[nH]c3c2)c1S(N)(=O)=O

conformer	shape	energy above the lowest (kcal/mol)
1	C1-C2-O3-C4 180°; C2-O3-C4-C5 1°; C7-C8-O9-C10 -52°; C8-O9-C10-C11 126°; C8-C19-S20-N21 57°	0.00
2	C1-C2-O3-C4 -177°; C2-O3-C4-C5 -6°; C7-C8-O9-C10 -101°; C8-O9-C10-C11 9°; C8-C19-S20-N21 -124°	0.67
3	C1-C2-O3-C4 173°; C2-O3-C4-C5 73°; C7-C8-O9-C10 99°; C8-O9-C10-C11 174°; C8-C19-S20-N21 121°	0.92
4	C1-C2-O3-C4 170°; C2-O3-C4-C5 74°; C7-C8-O9-C10 2°; C8-O9-C10-C11 81°; C8-C19-S20-N21 124°	1.47
5	C1-C2-O3-C4 78°; C2-O3-C4-C5 5°; C7-C8-O9-C10 44°; C8-O9-C10-C11 -135°; C8-C19-S20-N21 48°	2.05

Cc1cc(Sc2nc(C(F)(F)F)co2)cc(Cl)n1

conformer	shape	energy above the lowest (kcal/mol)
1	C3-C4-S5-C6 158°; C4-S5-C6-N7 125°; N7-C8-C9-F10 62°	0.00
2	C3-C4-S5-C6 -37°; C4-S5-C6-N7 134°; N7-C8-C9-F10 62°	0.06
3	C3-C4-S5-C6 90°; C4-S5-C6-N7 -2°; N7-C8-C9-F10 -180°	0.33
4	C3-C4-S5-C6 -103°; C4-S5-C6-N7 1°; N7-C8-C9-F10 60°	0.33
5	C3-C4-S5-C6 92°; C4-S5-C6-N7 -176°; N7-C8-C9-F10 60°	1.35

CS[C@@]1(P(C)C)CS[C@@]2(C(F)(F)F)O[C@@](C)(Sc3nnco3)N[C@@H]12

conformer	shape	energy above the lowest (kcal/mol)
1	C1-S2-C3-P4 -72°; S2-C3-P4-C5 -75°; S8-C9-C10-F11 -59°; O14-C15-S17-C18 167°; C15-S17-C18-N19 18°	0.00
2	C1-S2-C3-P4 -129°; S2-C3-P4-C5 -47°; S8-C9-C10-F11 -59°; O14-C15-S17-C18 49°; C15-S17-C18-N19 88°	0.03
3	C1-S2-C3-P4 -73°; S2-C3-P4-C5 -74°; S8-C9-C10-F11 -176°; O14-C15-S17-C18 -59°; C15-S17-C18-N19 -9°	1.90
4	C1-S2-C3-P4 -163°; S2-C3-P4-C5 59°; S8-C9-C10-F11 -176°; O14-C15-S17-C18 168°; C15-S17-C18-N19 6°	1.90
5	C1-S2-C3-P4 -160°; S2-C3-P4-C5 60°; S8-C9-C10-F11 -174°; O14-C15-S17-C18 53°; C15-S17-C18-N19 102°	3.15